# Enthalpies of homolysis of O=CC1CCCS1, computed (gas phase, 298.15 K, machine-learned potential, ±0.4 kcal/mol)

{"bond": "C-C", "radicals_formed": "[CH]=O + [CH]1CCCS1", "enthalpy_of_homolysis_kcal_per_mol": 75.5}
{"bond": "C-H", "radicals_formed": "O=C[C]1CCCS1 + [H]", "enthalpy_of_homolysis_kcal_per_mol": 79.8}
{"bond": "C-H", "radicals_formed": "O=[C]C1CCCS1 + [H]", "enthalpy_of_homolysis_kcal_per_mol": 90.7}
{"bond": "C-H", "radicals_formed": "O=CC1CC[CH]S1 + [H]", "enthalpy_of_homolysis_kcal_per_mol": 92.2}
{"bond": "C-H", "radicals_formed": "O=CC1C[CH]CS1 + [H]", "enthalpy_of_homolysis_kcal_per_mol": 98.2}
{"bond": "C-H", "radicals_formed": "O=CC1[CH]CCS1 + [H]", "enthalpy_of_homolysis_kcal_per_mol": 98.7}